Calculated geometry and vibrations (isolated molecules, Å, at the energy minimum)

C[C@@]1(C(F)F)NCN[C@@H]2CNCC[C@@H]21, C9H17F2N3:

Harmonic vibrations (cm^-1): 95, 111, 145, 165, 180, 215, 242, 260, 294, 314, 341, 368, 381, 397, 465, 486, 495, 539, 547, 602, 660, 681, 770, 801, 838, 854, 885, 892, 922, 943, 955, 995, 1018, 1047, 1059, 1074, 1089, 1098, 1120, 1136, 1151, 1161, 1194, 1201, 1218, 1224, 1250, 1265, 1310, 1322, 1328, 1339, 1349, 1366, 1385, 1392, 1396, 1408, 1424, 1426, 1435, 1471, 1479, 1491, 1500, 1501, 1508, 1511, 1520, 1529, 2920, 2922, 2939, 2975, 3022, 3053, 3057, 3069, 3087, 3099, 3103, 3126, 3130, 3150, 3514, 3522, 3539
Zero-point energy: 716.3 kJ/mol
Entropy at 298.15 K (vibrations below 60 cm^-1 counted as 60): 448.9 J/(mol K)
Rotational constants (GHz): 1.017, 0.606, 0.486

31
C9H17F2N3
C -0.2016 2.4676 0.6079
C -0.8259 1.2092 -0.0003
C -2.3058 1.2918 0.3522
F -3.0496 0.3767 -0.3278
F -2.4951 1.0473 1.6772
N -0.7772 1.2929 -1.4648
C 0.5611 1.0952 -1.9847
N 1.1138 -0.1705 -1.5274
C 1.2674 -0.1760 -0.0790
C 1.9778 -1.4319 0.4039
N 1.1817 -2.6194 0.1569
C -0.0829 -2.5467 0.8742
C -0.8966 -1.3696 0.3605
C -0.1294 -0.0590 0.5584
H 0.8699 2.5106 0.4378
H -0.3704 2.4837 1.6836
H -0.6488 3.3540 0.1601
H -2.7137 2.2751 0.1218
H -1.3616 0.5552 -1.8410
H 1.1720 1.9562 -1.6831
H 0.5097 1.0852 -3.0717
H 1.9986 -0.3646 -1.9791
H 1.8811 0.6743 0.2579
H 2.9342 -1.5295 -0.1143
H 2.1947 -1.2876 1.4751
H 1.6974 -3.4407 0.4411
H -0.6292 -3.4753 0.7135
H 0.0671 -2.4300 1.9607
H -1.8449 -1.3335 0.8930
H -1.1049 -1.5271 -0.6973
H 0.0114 0.0867 1.6347

C[C@@]1(C(F)F)NCN[C@@H]2CNCC[C@H]21, C9H17F2N3:

Harmonic vibrations (cm^-1): 65, 96, 136, 161, 189, 218, 242, 264, 312, 318, 356, 367, 390, 402, 447, 466, 501, 514, 551, 568, 626, 679, 776, 806, 821, 845, 861, 903, 921, 956, 974, 1005, 1014, 1048, 1079, 1096, 1104, 1111, 1115, 1144, 1150, 1164, 1182, 1190, 1213, 1229, 1250, 1275, 1281, 1309, 1329, 1342, 1359, 1371, 1380, 1390, 1393, 1401, 1412, 1419, 1434, 1484, 1490, 1492, 1495, 1504, 1506, 1512, 1514, 1529, 2910, 2935, 2996, 3034, 3051, 3056, 3066, 3086, 3096, 3102, 3119, 3120, 3134, 3147, 3481, 3493, 3543
Zero-point energy: 716.7 kJ/mol
Entropy at 298.15 K (vibrations below 60 cm^-1 counted as 60): 453.8 J/(mol K)
Rotational constants (GHz): 0.943, 0.616, 0.460

31
C9H17F2N3
C 0.0530 -2.3255 -0.0267
C -0.8833 -1.1218 0.0312
C -2.0612 -1.4274 -0.8850
F -1.6767 -1.6324 -2.1708
F -2.9376 -0.3807 -0.9046
N -1.5036 -1.0492 1.3658
C -0.5937 -0.5708 2.3997
N 0.0703 0.6902 2.1211
C 0.7388 0.6458 0.8264
C 1.3504 2.0008 0.5186
N 2.0968 1.9281 -0.7274
C 1.2256 1.6050 -1.8499
C 0.6084 0.2316 -1.6361
C -0.1830 0.2102 -0.3266
H 0.3991 -2.4958 -1.0430
H -0.4735 -3.2127 0.3228
H 0.9255 -2.1806 0.6059
H -2.6045 -2.3078 -0.5435
H -2.2842 -0.4028 1.3141
H 0.1773 -1.3255 2.5543
H -1.1583 -0.4779 3.3249
H -0.6192 1.4353 2.1127
H 1.5620 -0.0701 0.9119
H 0.5352 2.7446 0.4771
H 2.0205 2.2826 1.3296
H 2.5712 2.8041 -0.8952
H 1.8189 1.6117 -2.7636
H 0.4165 2.3431 -1.9700
H -0.0307 -0.0166 -2.4811
H 1.4134 -0.5048 -1.5966
H -0.9732 0.9691 -0.3961

C[C@@]1(C(F)F)NCN[C@H]2CNCC[C@H]21, C9H17F2N3:

Harmonic vibrations (cm^-1): 75, 98, 132, 178, 190, 223, 264, 289, 296, 328, 342, 357, 365, 397, 444, 496, 521, 530, 576, 625, 656, 677, 780, 784, 815, 854, 861, 895, 926, 952, 968, 975, 1008, 1035, 1053, 1077, 1084, 1099, 1125, 1128, 1137, 1157, 1184, 1197, 1220, 1242, 1256, 1264, 1313, 1329, 1333, 1344, 1362, 1368, 1378, 1387, 1393, 1405, 1412, 1419, 1435, 1468, 1482, 1487, 1493, 1498, 1507, 1514, 1524, 1528, 2998, 3020, 3024, 3025, 3029, 3035, 3050, 3070, 3084, 3090, 3100, 3106, 3127, 3145, 3494, 3506, 3526
Zero-point energy: 717.4 kJ/mol
Entropy at 298.15 K (vibrations below 60 cm^-1 counted as 60): 449.7 J/(mol K)
Rotational constants (GHz): 1.056, 0.560, 0.513

31
C9H17F2N3
C 1.3997 -2.1600 0.4024
C 0.1646 -1.4264 -0.1181
C -0.2372 -2.1982 -1.3742
F -1.3378 -1.6897 -1.9940
F 0.7644 -2.1521 -2.2961
N -0.8972 -1.6323 0.8741
C -2.0467 -0.7570 0.7511
N -1.6497 0.6457 0.6705
C -0.8562 0.8734 -0.5379
C -0.5714 2.3636 -0.6971
N 0.2772 2.9389 0.3332
C 1.5332 2.2046 0.4088
C 1.3595 0.7061 0.6398
C 0.4505 0.0698 -0.4177
H 1.1861 -3.2253 0.4864
H 1.6717 -1.7933 1.3898
H 2.2476 -2.0230 -0.2643
H -0.4451 -3.2406 -1.1373
H -0.4937 -1.5012 1.7929
H -2.6687 -0.8988 1.6330
H -2.6196 -1.0679 -0.1271
H -2.4818 1.2244 0.6348
H -1.3958 0.5413 -1.4328
H -0.0835 2.5222 -1.6625
H -1.5172 2.9100 -0.7230
H -0.1996 2.8523 1.2232
H 2.1446 2.6371 1.2008
H 2.0652 2.3684 -0.5333
H 0.9318 0.5507 1.6334
H 2.3415 0.2319 0.6248
H 0.9637 0.1255 -1.3835